Distorted molecules, calculated positions (bohr), displacements from the relaxed shape (bohr), forces (hartree/bohr, ±0.00018) and work on the way back, half of force times distance (hartree). Atoms in the order of the SMILES, hydrogens last

# O=C(CS)C(=O)CCCO

atom x y z dx dy dz Fx Fy Fz work
O1 1.074 -1.359 -3.359 0.032 -0.152 -0.065 0.0221 0.0207 0.0359 0.0024
C2 2.101 -0.224 -1.574 0.079 -0.107 -0.037 -0.0198 -0.0024 -0.0373 0.0000
C3 3.474 2.235 -1.821 0.043 -0.117 -0.003 -0.0452 0.0404 0.0302 0.0034
S4 2.045 4.453 -4.089 0.121 0.027 -0.019 -0.0011 -0.0124 0.0041 0.0003
C5 2.001 -1.201 1.055 -0.017 0.098 -0.049 0.0294 -0.0341 0.0729 0.0037
O6 3.752 -0.751 2.645 0.056 0.008 0.084 -0.0554 -0.0072 -0.0570 0.0040
C7 -0.234 -3.084 1.740 -0.137 0.020 0.050 0.0649 -0.0004 -0.0210 0.0050
C8 -2.441 -1.697 2.674 0.048 0.017 0.101 -0.0580 -0.0237 -0.0314 0.0032
C9 -3.407 0.099 0.644 0.040 -0.117 -0.052 -0.0394 0.0494 0.0531 0.0051
O10 -1.647 2.189 0.700 0.014 -0.042 0.057 -0.0037 0.0083 -0.0344 0.0012
H11 5.304 1.986 -2.349 -0.062 0.048 0.043 0.0544 -0.0131 -0.0166 0.0024
H12 3.563 3.263 0.083 0.062 -0.065 0.096 -0.0056 -0.0171 -0.0282 0.0010
H13 1.545 2.689 -5.861 0.013 0.054 -0.046 0.0015 0.0032 0.0034 0.0000
H14 -0.575 -4.243 0.014 -0.051 -0.049 0.019 -0.0048 0.0117 0.0120 0.0001
H15 0.564 -4.341 3.156 0.001 0.026 -0.015 0.0003 0.0006 0.0024 0.0000
H16 -3.954 -3.196 2.924 0.013 -0.087 0.005 0.0121 0.0201 0.0051 0.0008
H17 -2.203 -0.651 4.376 -0.094 0.104 0.017 0.0065 0.0046 0.0138 -0.0001
H18 -3.658 -0.668 -1.203 -0.028 -0.038 -0.023 0.0024 -0.0090 -0.0125 -0.0003
H19 -5.359 0.966 1.373 -0.063 0.041 0.092 0.0360 -0.0223 -0.0198 0.0025
H20 -1.850 3.235 -0.859 0.025 0.027 0.016 0.0036 -0.0174 0.0252 0.0000

Sum of the work: 0.0344 hartree. Energy above the relaxed shape: 0.0352 hartree

# CC(C)(C)[C@@H]1NC(=O)[C@@H]1CC#N

atom x y z dx dy dz Fx Fy Fz work
C1 0.599 -3.808 -0.552 0.061 0.023 -0.021 -0.0370 0.0024 0.0198 0.0013
C2 0.596 -1.118 -1.515 0.031 0.009 0.030 -0.0230 0.0001 -0.0184 0.0006
C3 0.193 -1.235 -4.432 -0.043 -0.029 -0.012 0.0234 0.0121 0.0132 0.0008
C4 3.087 0.132 -0.945 -0.001 -0.007 0.002 0.0012 0.0138 -0.0153 0.0001
C5 -1.780 0.304 -0.513 -0.041 0.027 -0.012 0.0269 -0.0179 0.0058 0.0008
N6 -2.109 2.795 -1.493 0.010 -0.072 -0.036 -0.0004 0.0383 0.0533 0.0023
C7 -2.596 3.907 0.938 0.040 -0.002 0.088 0.0019 -0.0229 -0.0546 0.0023
O8 -3.239 5.973 1.521 0.048 -0.007 0.006 -0.0027 0.0162 0.0113 0.0001
C9 -2.048 1.404 2.224 -0.019 -0.016 0.004 0.0110 0.0037 -0.0038 0.0001
C10 0.140 1.748 4.093 0.015 0.007 -0.007 -0.0131 0.0147 -0.0001 0.0000
C11 0.875 -0.568 5.313 -0.007 0.043 -0.018 0.0139 -0.0340 0.0214 0.0010
N12 1.499 -2.444 6.303 0.030 0.046 0.023 -0.0088 0.0237 -0.0133 -0.0003
H13 -1.205 -4.751 -1.098 -0.006 0.049 -0.024 0.0130 0.0035 0.0024 0.0000
H14 2.130 -4.850 -1.284 0.008 0.037 0.030 0.0187 -0.0128 -0.0103 0.0003
H15 0.697 -3.875 1.524 -0.001 0.009 0.005 0.0013 -0.0003 -0.0063 0.0000
H16 -1.588 -2.003 -4.926 0.011 -0.007 0.015 -0.0198 -0.0099 -0.0022 0.0001
H17 0.310 0.650 -5.284 -0.090 -0.026 -0.040 0.0034 -0.0034 0.0010 0.0001
H18 1.653 -2.448 -5.235 -0.045 -0.060 0.028 0.0001 0.0027 -0.0026 0.0001
H19 2.998 2.185 -1.263 -0.014 0.015 0.032 0.0017 -0.0059 -0.0019 0.0001
H20 3.618 -0.179 0.963 -0.057 0.016 -0.033 0.0073 -0.0040 0.0181 0.0005
H21 4.571 -0.674 -2.145 0.016 -0.022 0.015 -0.0028 0.0028 0.0018 0.0000
H22 -3.415 -0.826 -0.897 -0.027 0.080 -0.001 -0.0089 -0.0144 -0.0025 0.0005
H23 -2.573 3.468 -3.163 0.063 -0.017 0.018 -0.0059 0.0031 -0.0201 0.0004
H24 -3.712 0.649 3.114 -0.031 -0.014 -0.070 -0.0047 -0.0024 0.0088 0.0002
H25 -0.588 3.095 5.542 -0.067 0.044 -0.013 0.0087 -0.0087 -0.0085 0.0004
H26 1.790 2.597 3.175 0.015 0.005 -0.043 -0.0053 -0.0008 0.0031 0.0001

Sum of the work: 0.0122 hartree. Energy above the relaxed shape: 0.0123 hartree

# N#CCC(=S)Cc1ccccc1

atom x y z dx dy dz Fx Fy Fz work
N1 -1.252 3.639 5.698 0.010 -0.001 -0.011 -0.0059 -0.0037 -0.0147 -0.0001
C2 -1.908 3.587 3.599 -0.053 -0.081 -0.008 0.0126 0.0109 0.0275 0.0009
C3 -2.556 3.707 0.956 -0.031 0.011 0.031 0.0067 -0.0118 -0.0196 0.0005
C4 -0.186 4.080 -0.806 0.052 0.021 -0.035 -0.0253 -0.0110 0.0230 0.0012
S5 -0.351 6.005 -3.128 -0.007 0.001 -0.001 0.0010 0.0083 -0.0100 0.0000
C6 2.003 2.407 -0.207 -0.009 -0.005 -0.017 0.0249 0.0015 0.0030 0.0001
C7 1.276 -0.402 -0.367 -0.035 -0.052 0.036 0.0095 0.0306 -0.0216 0.0014
C8 0.889 -1.383 -2.787 -0.014 0.026 -0.003 -0.0077 -0.0284 0.0015 0.0003
C9 0.163 -3.966 -3.014 -0.038 -0.038 0.002 0.0139 0.0367 -0.0129 0.0010
C10 -0.119 -5.435 -0.940 -0.006 -0.023 -0.072 0.0055 0.0161 0.0491 0.0020
C11 0.282 -4.378 1.511 -0.005 -0.010 0.003 -0.0006 0.0087 -0.0271 0.0001
C12 1.003 -1.850 1.796 0.007 -0.005 0.056 -0.0113 -0.0287 -0.0232 0.0006
H13 -3.398 1.837 0.549 -0.019 -0.032 0.079 0.0024 0.0084 -0.0059 0.0004
H14 -3.957 5.172 0.604 -0.048 0.004 0.041 0.0023 -0.0011 -0.0002 0.0001
H15 2.642 2.831 1.766 -0.006 0.018 0.035 -0.0038 -0.0025 -0.0152 0.0003
H16 3.586 2.915 -1.556 0.060 0.025 -0.061 -0.0177 -0.0093 0.0168 0.0012
H17 1.147 -0.308 -4.536 0.003 -0.057 -0.082 -0.0004 0.0013 0.0118 0.0005
H18 -0.065 -4.781 -4.839 0.035 -0.050 0.031 -0.0027 -0.0026 -0.0118 0.0002
H19 -0.621 -7.351 -1.110 0.038 0.021 -0.062 -0.0059 -0.0200 -0.0010 0.0003
H20 -0.019 -5.477 3.151 -0.072 0.036 -0.032 -0.0009 -0.0124 0.0131 0.0004
H21 1.290 -1.080 3.610 -0.009 -0.044 0.017 0.0032 0.0090 0.0175 0.0001

Sum of the work: 0.0113 hartree. Energy above the relaxed shape: 0.0114 hartree

# O=Cc1cc(CF)no1

atom x y z dx dy dz Fx Fy Fz work
O1 -5.291 -2.500 2.690 0.000 0.000 0.000 -0.0024 0.0028 0.0000 0.0000
C2 -3.235 -3.368 2.216 0.000 0.000 0.000 0.0102 -0.0047 -0.0023 0.0000
C3 -1.225 -1.868 1.021 0.000 0.000 0.000 0.0199 -0.0372 0.0043 0.0000
C4 -1.095 0.569 0.225 0.000 0.000 0.000 0.0107 -0.0295 0.0050 0.0000
C5 1.392 0.755 -0.740 0.000 0.000 0.000 0.0070 -0.0162 0.0026 0.0000
C6 2.645 3.010 -1.892 0.000 0.000 0.000 0.0033 -0.0006 -0.0009 0.0000
F7 0.970 5.008 -1.869 0.000 0.000 0.000 -0.0011 -0.0001 0.0005 0.0000
N8 2.632 -1.381 -0.534 0.000 0.000 0.000 0.0543 0.0169 -0.0250 0.0000
O9 1.420 -3.301 0.499 0.441 -0.239 -0.088 -0.0993 0.0701 0.0146 0.0309
H10 -2.731 -5.338 2.647 0.000 0.000 0.000 -0.0005 0.0001 0.0001 0.0000
H11 -2.535 1.995 0.311 0.000 0.000 0.000 -0.0014 -0.0013 0.0009 0.0000
H12 3.179 2.635 -3.842 0.000 0.000 0.000 -0.0001 0.0001 0.0002 0.0000
H13 4.315 3.548 -0.818 0.000 0.000 0.000 -0.0004 0.0000 -0.0003 0.0000

Sum of the work: 0.0309 hartree. Energy above the relaxed shape: 0.0385 hartree

# COC(CC#N)(CCC(=O)O)OC

atom x y z dx dy dz Fx Fy Fz work
C1 -0.430 4.251 -3.082 0.030 -0.080 -0.037 0.0038 0.0531 0.0214 0.0025
O2 0.469 2.673 -1.093 -0.004 -0.004 0.057 -0.0055 0.0023 -0.0178 0.0005
C3 -0.435 0.200 -1.278 -0.023 0.029 -0.012 0.0203 -0.0220 0.0332 0.0008
C4 -3.290 0.100 -1.170 0.023 -0.014 -0.057 -0.0099 0.0070 0.0255 0.0009
C5 -4.281 -2.407 -0.635 0.002 0.016 -0.004 -0.0063 -0.0317 0.0023 0.0003
N6 -5.006 -4.444 -0.182 0.027 -0.019 0.003 0.0080 0.0263 -0.0048 0.0001
C7 0.864 -1.227 0.986 -0.002 -0.032 0.066 -0.0201 0.0178 -0.0220 0.0010
C8 -0.016 -0.245 3.531 -0.026 0.014 0.037 0.0113 -0.0215 -0.0065 0.0004
C9 1.632 -1.377 5.556 0.027 -0.040 -0.027 0.0159 -0.0087 0.0295 0.0000
O10 3.519 -2.710 5.342 0.070 -0.072 0.026 -0.0377 0.0259 -0.0009 0.0023
O11 0.738 -0.643 7.919 0.012 0.005 0.045 0.0136 -0.0112 -0.0221 0.0004
O12 0.139 -0.956 -3.543 0.019 -0.006 0.068 -0.0080 -0.0012 -0.0241 0.0009
C13 2.684 -1.234 -4.178 -0.041 0.054 -0.013 0.0325 -0.0253 0.0158 0.0015
H14 0.804 6.034 -2.960 0.085 0.027 0.013 -0.0184 -0.0277 -0.0045 0.0012
H15 -0.290 3.476 -4.965 0.039 0.002 -0.051 0.0014 -0.0078 -0.0013 -0.0001
H16 -2.415 4.913 -2.684 0.001 0.037 -0.007 0.0171 -0.0092 -0.0060 0.0001
H17 -3.940 1.333 0.390 0.010 -0.036 0.002 0.0021 -0.0023 -0.0100 0.0000
H18 -4.048 0.750 -2.924 0.035 -0.031 -0.025 -0.0064 0.0054 -0.0107 0.0001
H19 2.860 -0.883 0.762 -0.034 0.025 0.011 0.0062 -0.0031 0.0015 0.0001
H20 0.435 -3.225 0.753 -0.068 -0.011 0.016 0.0034 -0.0006 0.0026 0.0001
H21 0.103 1.774 3.656 -0.034 -0.021 0.045 0.0031 0.0114 0.0007 0.0002
H22 -1.971 -0.754 3.884 -0.022 0.010 -0.013 -0.0019 -0.0024 0.0047 0.0000
H23 1.898 -1.425 9.096 0.048 -0.023 -0.002 -0.0019 0.0014 0.0009 0.0001
H24 3.797 0.446 -3.779 0.001 0.019 -0.014 -0.0011 0.0033 0.0036 0.0000
H25 3.553 -2.885 -3.114 0.031 -0.023 -0.011 -0.0089 0.0197 -0.0105 0.0003
H26 2.960 -1.659 -6.171 0.132 0.048 0.000 -0.0125 0.0010 -0.0005 0.0008

Sum of the work: 0.0144 hartree. Energy above the relaxed shape: 0.0146 hartree